Deprotonation enthalpies, calculated (isolated molecules, 298.15 K, ±0.5 kcal/mol)

CCC(N)CCO

| ion formed | atom | deprotonation enthalpy (kcal/mol) |
| --- | --- | --- |
| CCC(N)CC[O-] | O | 371.4 |
| CCC([NH-])CCO | N | 378.6 |

CCOC(=S)CC(N)=O

| ion formed | atom | deprotonation enthalpy (kcal/mol) |
| --- | --- | --- |
| CCOC(=S)[CH-]C(N)=O | C | 334.0 |
| CCOC(=S)CC([NH-])=O | N | 355.1 |

N#CCN=CC=CCO

| ion formed | atom | deprotonation enthalpy (kcal/mol) |
| --- | --- | --- |
| N#C[CH-]N=CC=CCO | C | 341.6 |
| N#CCN=CC=CC[O-] | O | 357.1 |

C#CCC(N)=S

| ion formed | atom | deprotonation enthalpy (kcal/mol) |
| --- | --- | --- |
| C#CCC([NH-])=S | N | 343.4 |
| [C-]#CCC(N)=S | C | 362.2 |